**Calculated geometry (isolated molecules, Å, at the energy minimum)**

FC(F)(F)C1=CCC[C@@H]1Oc1ccccc1, C12H11F3O

27
FC(F)(F)C1=CCC[C@@H]1Oc1ccccc1
O -0.5775 -0.3632 -0.1272
H 1.7044 -0.6837 -4.8234
F -1.4550 -1.7137 3.8729
C 0.1441 0.1103 1.0080
C -0.6664 -0.2484 2.2233
C -0.0277 -1.1119 -3.6187
H -1.5977 -1.4073 -2.1706
H 1.1328 -0.3522 1.0159
H 1.9154 0.5845 -0.7433
C 1.9361 -0.0044 -2.8019
H 1.1281 1.9442 1.5561
C 1.2519 -0.6065 -3.8458
H 0.1652 2.0833 0.0850
C -0.7473 -1.6413 2.7410
H 2.9281 0.3941 -2.9618
C 0.0849 -0.4082 -1.3191
C 1.3624 0.1021 -1.5344
F 0.4783 -2.1236 3.0064
C -1.2962 0.8073 2.7353
C -0.6102 -1.0153 -2.3663
H -1.9575 0.7696 3.5884
H -0.7521 2.8958 2.6177
H -0.5724 -1.5881 -4.4217
H -1.8639 2.3528 1.3746
C -0.9936 2.0586 1.9644
F -1.3087 -2.4796 1.8658
C 0.1946 1.6447 1.0795

Rotational constants (GHz): 0.996, 0.306, 0.267

FC(F)(F)C1=CCC[C@@H]1S, C6H7F3S

17
FC(F)(F)C1=CCC[C@@H]1S
H 1.2393 -1.4958 -1.7526
C -0.3562 0.4477 0.3754
C 0.7957 0.3130 -0.5838
F 0.4050 2.0328 1.9360
H 0.9390 1.1927 -1.2059
H 2.3965 0.9863 1.0725
H -0.1863 -0.5916 -2.2628
C -1.0842 -0.6669 0.4498
C -0.6218 1.6972 1.1367
H 0.0172 -2.4657 0.1208
C -0.5390 -1.7278 -0.4621
S 2.3794 -0.0697 0.2538
F -0.8095 2.7367 0.3084
H -1.3199 -2.2606 -1.0021
C 0.3827 -0.9269 -1.3961
F -1.7059 1.6016 1.9078
H -1.9320 -0.8032 1.1042

Rotational constants (GHz): 1.649, 0.918, 0.716

FC(F)(F)[C@@H]1C=CCC1, C6H7F3

16
FC(F)(F)[C@@H]1C=CCC1
H 0.8001 -1.7706 0.7859
C -0.3399 -0.1305 1.6188
C 0.9066 0.7993 -1.3747
F 0.3623 1.1342 -2.5522
H 1.7194 -0.2758 0.8415
C -1.2529 -0.1358 -0.5556
H -1.9485 -0.0441 -1.3759
H -0.5174 -0.7936 2.4649
C 0.2177 -0.3966 -0.7609
H -0.0535 0.8409 2.0269
F 0.8436 1.8808 -0.5873
H -2.5327 0.2399 1.1156
C -1.5476 0.0111 0.7354
H 0.4065 -1.2224 -1.4474
F 2.2059 0.5550 -1.5985
C 0.7304 -0.6918 0.6635

Rotational constants (GHz): 3.005, 1.322, 1.177

FC(F)(F)OC1=CCCC1, C6H7F3O

17
FC(F)(F)OC1=CCCC1
F -2.5549 -0.0525 -1.6459
C 1.9125 -0.1374 0.6452
O -1.6573 -0.7417 0.2754
C -2.6760 -0.0910 -0.3196
H 0.8440 -2.0042 0.1753
C 0.7034 -1.0811 0.7425
H 1.9530 1.8534 -0.2828
H -0.5295 1.5012 -1.1201
F -3.7876 -0.7386 -0.0228
H 2.0051 0.4140 1.5798
H 2.0067 0.5373 -1.4414
C 0.0705 0.8046 -0.5580
H 0.4586 -1.3601 1.7662
H 2.8470 -0.6670 0.4773
C 1.5743 0.8530 -0.4883
C -0.3727 -0.2560 0.1130
F -2.7970 1.1662 0.1042

Rotational constants (GHz): 3.189, 0.799, 0.730

FC(F)(F)OC1=CCC[C@@H]1c1ccc(Cl)cc1, C12H10ClF3O

27
FC(F)(F)OC1=CCC[C@@H]1c1ccc(Cl)cc1
H 1.7943 0.5453 -1.0154
C -1.1595 0.0036 -2.0606
H -0.7249 -1.8401 -3.1176
C -0.6637 -1.4163 -2.1160
C -1.5063 2.7677 -1.2470
C 1.9333 -0.2012 1.4620
C -0.5085 -0.7189 2.6769
Cl 0.5849 -1.0025 5.1295
H 2.8868 0.0074 0.9943
H 1.4509 -1.2110 -2.4967
C 0.8691 0.0047 -0.8091
O -0.3760 2.0792 -0.9892
H -1.4539 -0.9142 3.1609
H -1.3569 -0.4662 0.7308
C 0.6605 -0.7047 3.4251
F -2.5747 2.2292 -0.6611
C 0.7955 -1.3040 -1.6318
H 2.7847 -0.4298 3.4285
C 0.7760 -0.2126 0.6858
F -1.3430 3.9892 -0.7781
F -1.7683 2.8496 -2.5513
H -2.0908 0.3344 -2.4911
C 1.8865 -0.4461 2.8293
H 1.1198 -2.1648 -1.0514
H -1.2614 -2.0560 -1.4619
C -0.4432 -0.4711 1.3112
C -0.3111 0.7492 -1.3557

Rotational constants (GHz): 0.709, 0.222, 0.191

FC(F)(F)OC1=CCC[C@@H]1c1ccncc1, C11H10F3NO

26
FC(F)(F)OC1=CCC[C@@H]1c1ccncc1
H -0.2555 -1.0420 2.9183
C 2.0340 -0.3062 0.0136
H 3.2342 1.4944 -0.3416
C -1.4313 2.6897 -0.9892
C 0.2937 1.2362 -0.3349
C -1.7983 -2.5812 -0.1789
H 1.8385 -1.1761 -0.6128
C 2.5208 0.8575 -0.8703
C -0.9032 -1.5356 -0.3519
H -2.2673 -3.0438 -1.0376
C -0.6718 -1.4593 2.0112
N -2.1410 -3.0795 1.0137
C 1.2604 1.6246 -1.1637
C 0.6939 0.1562 0.6291
H 3.0176 0.5027 -1.7724
H 0.8515 0.6041 1.6151
H 2.7538 -0.5988 0.7745
C -1.5774 -2.5131 2.0812
C -0.3142 -0.9532 0.7681
F -1.3989 2.3403 -2.2743
H -1.8639 -2.9203 3.0423
F -0.7178 3.8081 -0.8633
H 1.1921 2.4148 -1.8933
H -0.6746 -1.1762 -1.3472
O -0.9951 1.7043 -0.1776
F -2.6800 2.9526 -0.6580

Rotational constants (GHz): 0.800, 0.368, 0.292